Computed geometry and vibrations (gas phase, Å, at the energy minimum)

CC(=O)CCC(=O)/C=C\CCO, C9H14O3:

26
CC(=O)CCC(=O)/C=C\CCO
H -4.2424 -3.6034 -1.0550
C 0.4089 -0.0727 0.1548
H 3.6749 3.0883 0.0459
C -2.4774 -2.5862 -0.4098
C 2.5957 3.0950 -0.1147
O -2.1016 -3.5161 0.2707
H 2.0604 -1.0027 1.2312
H -2.3297 -0.4739 -0.2034
H -4.4225 -1.8379 -0.8995
H 2.2806 4.1387 -0.2104
H -1.4722 -1.1089 -1.5669
H -0.6239 -1.4878 1.3586
C 1.6647 -0.0391 0.9354
C -0.4126 -1.3292 0.2987
C -1.6875 -1.3013 -0.5135
H 0.8037 2.5514 0.9265
H 1.4751 1.9854 -1.2359
H 0.2124 -2.1781 0.0103
O 0.0473 0.8414 -0.5713
O 2.3506 2.3858 -1.3077
H -3.5405 -2.4991 -2.2632
H 3.2004 0.9402 1.9201
C 1.8781 2.4881 1.0924
C 2.2915 1.0739 1.3433
C -3.7561 -2.6448 -1.2045
H 2.1221 3.0928 1.9679

Frequencies (harmonic, cm-1): 15, 31, 64, 74, 76, 113, 123, 137, 194, 221, 285, 287, 366, 416, 468, 478, 497, 522, 590, 595, 715, 750, 779, 832, 867, 893, 930, 947, 969, 1008, 1014, 1070, 1082, 1110, 1119, 1136, 1182, 1196, 1208, 1272, 1277, 1312, 1330, 1357, 1385, 1396, 1412, 1447, 1459, 1464, 1466, 1477, 1487, 1493, 1530, 1671, 1729, 1773, 3009, 3042, 3046, 3050, 3051, 3066, 3073, 3090, 3110, 3115, 3149, 3165, 3176, 3724
Zero-point energy: 5.949 eV
Entropy at 298.15 K (vibrations below 60 cm^-1 counted as 60): 496.0 J/(mol K)
Rotational constants (GHz): 2.518, 0.334, 0.309

O[C@H](Br)[C@H](O)Cc1ccc(F)cc1, C9H10BrFO2:

23
O[C@H](Br)[C@H](O)Cc1ccc(F)cc1
C -0.5188 -3.1077 -0.6436
Br 0.8559 1.9642 3.2488
H -0.6984 1.6441 -1.0791
C -0.1409 1.4350 1.5959
O -1.2826 2.1751 1.4555
C -1.5735 -2.2346 -0.4539
C 0.9865 -1.2984 -1.0080
H -1.0154 3.0304 1.0931
C 0.7624 -2.6675 -0.9211
H 1.5405 3.3200 1.0139
C 0.2204 1.0956 -0.8727
C -0.0496 -0.3831 -0.8214
H -0.4043 0.4002 1.7795
H -2.5589 -2.6213 -0.2417
H 1.9830 -0.9390 -1.2315
H 0.9283 1.3293 -1.6679
C -1.3272 -0.8686 -0.5447
C 0.8201 1.6196 0.4284
H 1.7471 1.0855 0.6487
O 1.0558 3.0047 0.2429
H -2.1404 -0.1704 -0.3942
F -0.7460 -4.4284 -0.5588
H 1.5561 -3.3845 -1.0680

Frequencies (harmonic, cm-1): 32, 43, 47, 107, 151, 177, 258, 277, 310, 330, 338, 422, 427, 433, 452, 509, 556, 564, 645, 685, 713, 727, 788, 832, 834, 857, 868, 959, 979, 986, 1036, 1044, 1081, 1110, 1137, 1178, 1183, 1229, 1234, 1267, 1275, 1298, 1320, 1336, 1356, 1383, 1414, 1450, 1461, 1494, 1554, 1643, 1660, 3052, 3062, 3115, 3164, 3175, 3180, 3216, 3216, 3736, 3776
Zero-point energy: 4.844 eV
Entropy at 298.15 K (vibrations below 60 cm^-1 counted as 60): 470.1 J/(mol K)
Rotational constants (GHz): 1.096, 0.260, 0.242

COc1ccccc1C(=O)c1cc(N)ncn1, C12H11N3O2:

28
COc1ccccc1C(=O)c1cc(N)ncn1
H 0.2815 1.9463 2.6547
N -0.6758 -0.9007 1.1411
H -2.7430 1.1088 -3.9143
C -0.9259 -0.0296 -3.7838
C 0.2440 0.0570 -1.6823
H -0.6364 -2.7422 2.0439
C 0.1014 0.8892 2.5269
C -0.4071 0.4000 1.3454
H 2.7642 -0.9018 -2.1444
C -1.9120 0.8144 -3.2908
C -0.4115 -1.6914 2.1720
H 1.6807 -2.1356 -1.4473
O 1.2948 -0.1867 -0.8624
C -1.8197 1.2711 -1.9822
N 0.9248 0.3059 4.7225
H 0.8673 1.2669 5.0027
O -1.0600 2.5046 0.5240
H 0.8687 -0.3812 5.4530
H 0.9236 -1.0416 -3.4051
C -0.7459 1.3652 0.2407
C 0.3612 -0.0517 3.5332
C -0.7656 0.8788 -1.1641
N 0.1004 -1.3490 3.3554
H -2.5734 1.9252 -1.5665
C 2.2037 -1.1977 -1.2565
H 2.8879 -1.3236 -0.4241
C 0.1561 -0.4059 -2.9922
H -0.9842 -0.3945 -4.7996

Frequencies (harmonic, cm-1): 28, 42, 51, 97, 121, 151, 170, 212, 224, 246, 272, 301, 362, 392, 404, 411, 447, 469, 484, 525, 558, 570, 596, 637, 665, 734, 756, 767, 777, 807, 819, 867, 884, 899, 963, 993, 995, 997, 1019, 1061, 1073, 1080, 1134, 1165, 1177, 1182, 1214, 1256, 1272, 1292, 1303, 1327, 1335, 1364, 1456, 1474, 1496, 1504, 1505, 1516, 1531, 1600, 1631, 1633, 1650, 1662, 1726, 3026, 3098, 3158, 3184, 3187, 3196, 3211, 3212, 3222, 3599, 3726
Zero-point energy: 5.899 eV
Entropy at 298.15 K (vibrations below 60 cm^-1 counted as 60): 505.2 J/(mol K)
Rotational constants (GHz): 0.977, 0.312, 0.270

C1CNCC[C@H](CO[C@H]2C[C@H]3OC[C@@H]3C[C@H]3CCCO[C@@H]32)C1, C18H31NO3:

53
C1CNCC[C@H](CO[C@H]2C[C@H]3OC[C@@H]3C[C@H]3CCCO[C@@H]32)C1
H 1.5739 0.4379 -1.0184
H 0.3012 -0.5595 5.0210
C -1.4053 -0.5859 -3.7697
C -0.7104 1.9686 1.8597
C -0.2567 -0.4581 -2.7731
H -2.0428 0.2039 3.2524
H -0.3979 -1.2032 -5.5642
H 1.5076 0.0454 3.1021
C 0.8121 1.1952 -1.2187
N -0.2990 0.8483 -5.5664
H 1.2777 2.1868 -1.1484
C -1.2089 0.4882 3.8955
H 1.6658 1.5164 -5.7368
C 0.7560 -0.7303 2.9306
O -1.5182 2.5616 4.1571
H -0.4485 2.9868 1.5697
C 1.4699 -2.0903 2.9126
H -0.3463 -2.8042 0.1714
C 0.2316 0.9828 -2.6036
O -0.2370 1.1008 -0.2686
C 0.1340 -0.4628 1.5344
H -0.6423 1.6372 -2.6809
H -0.5964 -0.8104 -1.7984
H 0.4137 1.9378 3.7030
H -0.3544 -3.1468 2.4963
C 0.6186 -2.5822 0.6406
H -2.7764 1.3135 5.3069
H -0.9135 -0.7979 1.5008
C -1.7364 1.4047 5.0030
C -0.6113 1.7781 3.3441
C 0.1875 1.0056 1.0787
H -0.8241 1.6688 -5.2950
H -1.8594 -1.5773 -3.6847
C 1.0657 0.9020 -5.0618
H 1.2342 1.3259 1.1589
O 0.8725 -1.1883 0.5640
H -2.1812 0.1337 -3.4901
H 1.0814 -4.0820 2.1302
H 1.2969 2.5182 -3.6508
H 1.4042 -3.0478 0.0480
H -1.0861 1.4378 5.8822
C -0.2556 -0.6690 4.0871
C 0.6566 -3.0795 2.0896
C 1.2714 1.4254 -3.6360
H -0.8012 -1.6133 4.1534
C -1.0234 -0.3705 -5.2320
H 0.5792 -1.1033 -3.0649
H 1.4629 -0.1114 -5.1404
H 2.2659 1.1041 -3.3067
H -1.7424 1.7937 1.5497
H 1.6007 -2.4455 3.9358
H 2.4622 -1.9883 2.4733
H -1.9281 -0.4010 -5.8423

Frequencies (harmonic, cm-1): 21, 29, 33, 61, 88, 105, 119, 143, 162, 178, 186, 204, 214, 247, 275, 289, 297, 308, 323, 336, 358, 364, 386, 397, 444, 464, 488, 510, 527, 539, 558, 580, 606, 644, 706, 724, 768, 828, 829, 839, 857, 867, 873, 891, 898, 904, 926, 930, 962, 982, 982, 990, 996, 1006, 1026, 1040, 1048, 1054, 1058, 1075, 1086, 1095, 1104, 1111, 1123, 1131, 1138, 1143, 1154, 1163, 1169, 1177, 1190, 1198, 1214, 1229, 1234, 1240, 1244, 1246, 1260, 1276, 1281, 1293, 1296, 1299, 1302, 1307, 1317, 1326, 1343, 1349, 1352, 1355, 1358, 1371, 1376, 1377, 1386, 1392, 1394, 1397, 1401, 1406, 1410, 1413, 1415, 1440, 1444, 1480, 1488, 1491, 1493, 1494, 1498, 1500, 1502, 1504, 1512, 1515, 1518, 1526, 2964, 2978, 2984, 2995, 2998, 3004, 3008, 3010, 3018, 3020, 3023, 3026, 3026, 3030, 3044, 3047, 3048, 3049, 3054, 3058, 3062, 3071, 3077, 3078, 3084, 3084, 3095, 3101, 3105, 3116, 3531
Zero-point energy: 13.116 eV
Entropy at 298.15 K (vibrations below 60 cm^-1 counted as 60): 609.1 J/(mol K)
Rotational constants (GHz): 0.506, 0.138, 0.120

CC(C)(C)C(O)(O)CCc1ccccc1, C13H20O2:

35
CC(C)(C)C(O)(O)CCc1ccccc1
O 0.6657 0.9562 -0.1502
H 1.8671 -2.8803 0.8442
H -0.3669 -0.6280 1.5943
H 4.2229 -0.2489 -0.1758
C 0.7639 -0.4502 -0.2024
H -2.3995 -1.6629 0.6394
C -2.3114 0.2825 -0.2098
C -2.7472 1.0320 0.8862
H 3.0615 1.0462 -0.4948
C -0.3387 -1.1194 0.6219
H -3.7412 3.8644 -0.6884
C -3.2580 2.3126 0.7177
H -0.2343 1.1982 -0.3930
H 1.7086 -0.9371 2.4178
C 2.3592 -0.3641 1.7577
H -2.0612 0.2804 -2.3354
C 2.1948 -0.7886 0.2981
H -1.6984 -1.6132 -0.9705
H 2.1373 0.6940 1.8831
C 2.4795 -2.2847 0.1687
H -2.6847 0.6051 1.8796
H 3.3873 -0.5424 2.0750
H 2.3074 -2.6330 -0.8482
C -3.3429 2.8686 -0.5559
C -2.9155 2.1336 -1.6550
H 3.2001 -0.3374 -1.5936
H 3.5225 -2.4739 0.4250
H -2.9801 2.5560 -2.6480
H -3.5912 2.8766 1.5775
O 0.5722 -0.8909 -1.5348
C 3.2217 -0.0279 -0.5464
H -0.0713 -2.1618 0.7885
C -1.7338 -1.0953 -0.0142
H 1.2079 -0.4164 -2.0770
C -2.4035 0.8499 -1.4813

Frequencies (harmonic, cm-1): 31, 44, 60, 62, 140, 182, 212, 216, 249, 264, 292, 308, 329, 349, 368, 370, 385, 397, 407, 414, 459, 501, 515, 546, 558, 592, 629, 713, 718, 762, 776, 838, 864, 901, 932, 947, 954, 955, 963, 977, 991, 1006, 1018, 1033, 1042, 1048, 1056, 1086, 1115, 1124, 1173, 1198, 1215, 1234, 1252, 1261, 1272, 1284, 1328, 1344, 1356, 1369, 1383, 1399, 1402, 1428, 1440, 1479, 1485, 1491, 1496, 1497, 1500, 1512, 1518, 1532, 1533, 1630, 1652, 3029, 3036, 3040, 3044, 3066, 3094, 3103, 3109, 3112, 3122, 3129, 3130, 3138, 3167, 3178, 3188, 3196, 3208, 3778, 3824
Zero-point energy: 8.372 eV
Entropy at 298.15 K (vibrations below 60 cm^-1 counted as 60): 515.1 J/(mol K)
Rotational constants (GHz): 1.295, 0.333, 0.331